Deprotonation enthalpies (computed, isolated molecules, 298.15 K, machine-learned potential, ±0.5 kcal/mol)

**Fc1n[nH]c(C(F)F)n1**

| ion formed | atom | deprotonation enthalpy (kcal/mol) |
| --- | --- | --- |
| Fc1n[n-]c(C(F)F)n1 | N | 327.3 |

**Fc1n[nH]c2c1SCC2**

| ion formed | atom | deprotonation enthalpy (kcal/mol) |
| --- | --- | --- |
| Fc1n[n-]c2c1SCC2 | N | 342.3 |

**Fc1nc(N=Cc2ccccc2)[nH]c1F**

| ion formed | atom | deprotonation enthalpy (kcal/mol) |
| --- | --- | --- |
| Fc1nc(N=Cc2ccccc2)[n-]c1F | N | 327.2 |